## Isomers (calculated, gas phase, 298.15 K)

### C7H9F3O2S (±0.2 kcal/mol)

{"isomer": "C=C(CO/C=C\\C(F)(F)F)[S@](C)=O", "enthalpy_above_the_lowest_of_these_kcal_per_mol": 1.7}
{"isomer": "C=C(CO/C=C/C(F)(F)F)[S@](C)=O", "enthalpy_above_the_lowest_of_these_kcal_per_mol": 0.0}

### C9H16O2S (±0.2 kcal/mol)

{"isomer": "OC[C@H]1C[C@H]2OCCCC[C@@H]2S1", "enthalpy_above_the_lowest_of_these_kcal_per_mol": 0.8}
{"isomer": "OC[C@H]1C[C@@H]2OCCCC[C@H]2S1", "enthalpy_above_the_lowest_of_these_kcal_per_mol": 0.7}
{"isomer": "OC[C@H]1C[C@@H]2OCCCC[C@@H]2S1", "enthalpy_above_the_lowest_of_these_kcal_per_mol": 0.4}
{"isomer": "OC[C@H]1C[C@H]2OCCCC[C@H]2S1", "enthalpy_above_the_lowest_of_these_kcal_per_mol": 0.0}

### C8H15NS2 (±0.2 kcal/mol)

{"isomer": "S[C@H]1CCCC[C@H]2NCS[C@@H]12", "enthalpy_above_the_lowest_of_these_kcal_per_mol": 1.5}
{"isomer": "S[C@H]1CCCC[C@@H]2NCS[C@H]12", "enthalpy_above_the_lowest_of_these_kcal_per_mol": 0.9}
{"isomer": "S[C@H]1CCCC[C@H]2NCS[C@H]12", "enthalpy_above_the_lowest_of_these_kcal_per_mol": 0.0}
{"isomer": "S[C@H]1CCCC[C@@H]2NCS[C@@H]12", "enthalpy_above_the_lowest_of_these_kcal_per_mol": 0.0}

### C11H7N3 (±0.6 kcal/mol)

{"isomer": "c1ccc2c(c1)ccc1cnnnc12", "enthalpy_above_the_lowest_of_these_kcal_per_mol": 36.1}
{"isomer": "N#Cc1ccnc(-c2ccccc2)n1", "enthalpy_above_the_lowest_of_these_kcal_per_mol": 14.7}
{"isomer": "c1cnc2ccc3ncncc3c2c1", "enthalpy_above_the_lowest_of_these_kcal_per_mol": 0.0}

### C13H23N3O2 (±0.3 kcal/mol)

{"isomer": "CN/C(=C/C(C)=O)[C@H]1C[C@@H]2COC[C@H]2CN1CN", "enthalpy_above_the_lowest_of_these_kcal_per_mol": 9.0}
{"isomer": "CN/C(=C/C(C)=O)[C@H]1C[C@H]2COC[C@@H]2CN1CN", "enthalpy_above_the_lowest_of_these_kcal_per_mol": 1.6}
{"isomer": "CN/C(=C/C(C)=O)[C@H]1C[C@@H]2COC[C@@H]2CN1CN", "enthalpy_above_the_lowest_of_these_kcal_per_mol": 1.5}
{"isomer": "CN/C(=C/C(C)=O)[C@H]1C[C@H]2COC[C@H]2CN1CN", "enthalpy_above_the_lowest_of_these_kcal_per_mol": 0.0}

### C4H8F2N2O (±0.4 kcal/mol)

{"isomer": "N=C(CN)OCC(F)F", "enthalpy_above_the_lowest_of_these_kcal_per_mol": 28.3}
{"isomer": "N=C(CC(F)F)OCN", "enthalpy_above_the_lowest_of_these_kcal_per_mol": 23.3}
{"isomer": "NCN(C=O)CC(F)F", "enthalpy_above_the_lowest_of_these_kcal_per_mol": 18.3}
{"isomer": "N[C@H](CF)C(=O)NCF", "enthalpy_above_the_lowest_of_these_kcal_per_mol": 14.9}
{"isomer": "N[C@H](F)C(=O)NCCF", "enthalpy_above_the_lowest_of_these_kcal_per_mol": 13.7}
{"isomer": "CNC(=O)[C@H](N)C(F)F", "enthalpy_above_the_lowest_of_these_kcal_per_mol": 8.6}
{"isomer": "CCNC(=O)NC(F)F", "enthalpy_above_the_lowest_of_these_kcal_per_mol": 0.0}

### C5H9NO2S (±0.19 kcal/mol)

{"isomer": "CC(=O)OC/C=N\\CS", "enthalpy_above_the_lowest_of_these_kcal_per_mol": 2.4}
{"isomer": "CC(=O)OC/C=N/CS", "enthalpy_above_the_lowest_of_these_kcal_per_mol": 0.0}

### C8H14F2N6O2 (±0.3 kcal/mol)

{"isomer": "CN(C)[C@](/C=N\\O)(Cc1c[nH]nn1)NOC(F)F", "enthalpy_above_the_lowest_of_these_kcal_per_mol": 2.8}
{"isomer": "CN(C)[C@](/C=N/O)(Cc1c[nH]nn1)NOC(F)F", "enthalpy_above_the_lowest_of_these_kcal_per_mol": 0.0}